A molecule relaxed and distorted: calculated positions (Å); atoms in the order of the SMILES, hydrogens last

O=C(O)[C@H](C[C@@H]1CO1)c1ccc(C(F)(F)F)cc1

2.177 eV higher:
atom x y z
O1 -0.001 -1.103 -2.893
C2 0.322 -1.506 -1.769
O3 1.310 -2.408 -1.539
C4 -0.463 -1.041 -0.554
C5 -1.802 -0.523 -0.799
C6 -2.704 -1.630 -1.269
C7 -4.096 -1.692 -0.876
O8 -3.094 -2.649 -0.360
C9 0.427 -0.075 0.216
C10 0.942 -0.270 1.558
C11 1.688 0.791 2.115
C12 1.997 1.912 1.438
C13 2.867 2.913 2.077
F14 2.588 4.177 1.747
F15 4.189 2.740 1.877
F16 2.671 2.907 3.494
C17 1.598 2.069 0.212
C18 0.816 1.158 -0.497
H19 1.590 -2.670 -2.361
H20 -0.491 -1.974 0.179
H21 -1.758 0.209 -1.427
H22 -2.262 -0.163 0.116
H23 -2.433 -2.155 -2.259
H24 -4.442 -1.019 -0.200
H25 -4.814 -2.187 -1.497
H26 0.632 -1.100 2.116
H27 1.860 0.665 3.081
H28 1.852 2.930 -0.420
H29 0.610 1.223 -1.547

Relaxed:
atom x y z
O1 0.083 -1.119 -2.851
C2 0.317 -1.527 -1.743
O3 1.281 -2.427 -1.483
C4 -0.385 -1.078 -0.479
C5 -1.786 -0.551 -0.792
C6 -2.684 -1.634 -1.311
C7 -4.076 -1.739 -0.883
O8 -3.080 -2.611 -0.339
C9 0.468 -0.028 0.199
C10 0.880 -0.195 1.519
C11 1.641 0.780 2.151
C12 1.996 1.931 1.459
C13 2.864 2.962 2.116
F14 2.586 4.197 1.685
F15 4.163 2.747 1.862
F16 2.725 2.962 3.445
C17 1.594 2.109 0.140
C18 0.831 1.134 -0.484
H19 1.707 -2.625 -2.326
H20 -0.463 -1.942 0.181
H21 -1.719 0.251 -1.527
H22 -2.212 -0.143 0.125
H23 -2.415 -2.060 -2.271
H24 -4.467 -1.006 -0.189
H25 -4.801 -2.221 -1.526
H26 0.604 -1.093 2.054
H27 1.954 0.647 3.176
H28 1.872 3.007 -0.394
H29 0.523 1.270 -1.514